Distorted molecules, computed positions (pm), displacements from the relaxed shape (pm), forces (nN, ±0.014) and work on the way back, half of force times distance (zJ). Atoms in the order of the SMILES, hydrogens last

CS(=O)(=O)C/C(F)=N\O

atom	x (pm)	y (pm)	z (pm)	dx (pm)	dy (pm)	dz (pm)	Fx (nN)	Fy (nN)	Fz (nN)	work (zJ)
C1	39.8	-104.5	-117.9	0.3	6.2	9.9	-0.072	3.847	-5.563	16
S2	-43.3	-143.6	27.3	-1.2	-3.7	1.6	29.135	10.499	3.682	34
O3	27.2	-239.9	92.9	1.6	5.6	-1.4	3.756	-6.513	4.379	18
O4	-165.0	-147.6	-1.5	17.8	-0.8	-2.8	-33.247	-2.281	-6.818	285
C5	-10.6	14.8	122.7	-0.4	5.6	2.1	-3.618	-4.521	-1.876	14
C6	-62.2	129.2	54.9	10.2	-1.4	-7.5	-12.823	-2.833	8.142	94
F7	-212.2	147.2	100.8	-13.3	-3.8	5.1	6.066	-0.521	-2.032	45
N8	-24.1	221.9	-10.2	-3.8	3.9	3.0	2.251	4.625	-4.506	2
O9	102.7	182.9	-47.8	-10.2	-2.0	-5.7	5.982	4.636	-3.929	24
H10	27.2	-182.4	-186.5	5.2	18.1	0.2	-1.147	-3.120	-1.152	31
H11	147.9	-97.1	-124.1	2.4	-0.8	-14.4	0.031	0.983	1.552	12
H12	-12.6	-19.7	-186.0	-8.0	4.3	-10.0	1.928	-2.310	3.592	31
H13	89.5	21.8	127.2	-7.9	0.9	-1.7	5.712	0.224	0.636	23
H14	-53.8	-16.3	215.7	0.1	-3.8	-2.4	-0.687	1.226	0.978	4
H15	150.1	263.3	-98.1	8.0	1.5	-6.5	-3.266	-3.939	2.915	25

Sum of the work: 657 zJ. Energy above the relaxed shape: 639 zJ

CN(C)Cc1cccc(-c2ccc(F)cc2)c1

atom	x (pm)	y (pm)	z (pm)	dx (pm)	dy (pm)	dz (pm)	Fx (nN)	Fy (nN)	Fz (nN)	work (zJ)
C1	-108.7	-105.6	-305.7	1.0	2.3	-1.9	0.755	-0.798	2.378	3
N2	-172.5	-160.3	-180.6	1.4	-4.8	1.9	-1.018	4.779	-3.708	16
C3	-292.3	-230.2	-213.0	0.3	1.8	2.6	-1.541	-2.785	-0.534	3
C4	-82.1	-234.3	-107.9	-0.1	2.7	-3.4	1.955	-3.654	3.990	12
C5	35.4	-155.7	-47.3	3.2	1.3	0.5	-3.575	0.614	-0.244	5
C6	164.6	-198.6	-61.0	0.7	0.7	1.4	2.273	-0.661	-0.289	0
C7	270.5	-128.6	-5.4	2.7	-3.1	0.9	-2.957	2.470	1.228	7
C8	238.6	-10.2	66.7	-2.2	-1.1	2.7	4.092	-1.809	-1.476	5
C9	111.9	36.6	77.0	2.8	1.3	-2.3	-3.864	0.369	0.555	6
C10	79.7	160.3	152.2	0.6	0.9	-1.9	1.379	-1.369	0.427	1
C11	-23.0	243.3	110.1	-0.8	-2.5	-1.3	1.033	2.354	2.463	5
C12	-50.4	361.6	178.4	1.3	-0.5	-3.0	0.914	0.156	1.842	2
C13	24.9	390.9	294.4	3.5	-0.3	-0.6	-2.456	0.137	-1.846	4
F14	-10.3	503.4	362.4	-3.7	-0.1	-0.9	0.844	-0.931	-0.244	1
C15	121.8	305.6	340.3	-0.8	-3.1	-0.2	1.118	0.538	1.223	1
C16	152.1	189.4	268.4	1.3	-3.4	-0.8	-0.382	0.936	0.184	2
C17	5.1	-38.1	22.7	-0.9	1.7	-0.2	4.335	-1.433	-0.732	3
H18	-79.4	-188.1	-370.3	-1.8	3.0	-1.7	0.510	-0.562	-0.161	1
H19	-179.2	-49.1	-363.5	0.3	-3.2	-3.8	-0.522	0.988	0.128	2
H20	-17.2	-47.1	-277.4	5.0	1.0	1.4	-1.619	-0.670	-0.585	5
H21	-363.4	-170.9	-273.2	-1.6	-1.4	-1.2	0.764	0.018	0.722	1
H22	-345.2	-267.8	-121.4	-3.1	-3.3	2.8	0.833	0.831	-1.089	4
H23	-270.9	-322.9	-275.2	-1.4	-1.8	0.9	-0.207	1.026	0.712	0
H24	-41.3	-320.5	-165.0	0.6	0.1	-0.7	0.109	0.154	-0.010	0
H25	-140.1	-282.5	-22.4	-1.0	-1.2	0.1	1.148	0.806	-1.269	1
H26	191.1	-286.3	-117.6	5.9	3.4	0.3	-0.574	-0.456	-0.320	3
H27	370.4	-158.1	-22.4	0.3	0.3	-3.6	1.406	-0.423	0.059	0
H28	321.9	48.0	104.1	-0.2	-1.2	-1.1	-0.169	0.116	0.234	0
H29	-76.8	223.7	24.3	0.8	1.0	2.9	-1.508	-0.929	-2.600	5
H30	-129.0	431.2	151.9	0.4	1.6	3.2	0.116	-0.289	-0.335	1
H31	173.9	335.1	432.0	-2.8	0.3	1.8	-0.156	-0.583	-0.579	0
H32	230.8	123.6	305.4	2.7	-2.7	0.3	-0.516	0.202	-0.361	1
H33	-93.9	-8.6	33.1	2.9	-0.6	-1.2	-2.522	0.858	0.234	4

Sum of the work: 105 zJ. Energy above the relaxed shape: 104 zJ